## Heats of reaction (calculated, isolated molecules, 298.15 K, ±0.8 kcal/mol)

reaction: type; reaction enthalpy (kcal/mol); Gibbs energy of reaction (kcal/mol); log10 K
- NC(=O)Cc1cccc(-c2ccco2)c1 + ClCl = NC(=O)C(Cl)c1cccc(-c2ccco2)c1 + Cl: chlorination of a saturated carbon; -26.6; -25.7; 18.8
- NC(=O)Cc1cccc(-c2ccco2)c1 + O = N + O=C(O)Cc1cccc(-c2ccco2)c1: hydrolysis of the C(=O)-N bond; 2.3; 2.5; -1.8
- NC(=O)Cc1cccc(-c2ccco2)c1 + ClCl = NC(=O)Cc1cc(Cl)cc(-c2ccco2)c1 + Cl: chlorination of the aromatic ring; -29.0; -28.6; 21.0
- NC(=O)Cc1cccc(-c2ccco2)c1 + O[N+](=O)[O-] = NC(=O)Cc1cc(-c2ccco2)cc([N+](=O)[O-])c1 + O: nitration of the aromatic ring with nitric acid; -29.6; -28.1; 20.6
- NC(=O)Cc1cccc(-c2ccco2)c1 + ClCl = NC(=O)Cc1cc(-c2ccco2)ccc1Cl + Cl: chlorination of the aromatic ring; -29.6; -28.7; 21.0
- NC(=O)Cc1cccc(-c2ccco2)c1 + C = CCc1cccc(-c2ccco2)c1 + NC=O: exchange of groups with methane; 9.0; 6.5; -4.8
- NC(=O)Cc1cccc(-c2ccco2)c1 + C = CC(N)=O + Cc1cccc(-c2ccco2)c1: exchange of groups with methane; 3.1; -0.9; 0.7
- NC(=O)Cc1cccc(-c2ccco2)c1 + O[N+](=O)[O-] = NC(=O)Cc1cccc(-c2occc2[N+](=O)[O-])c1 + O: nitration of the aromatic ring with nitric acid; -26.0; -24.0; 17.6
- CC(C)c1ccc2cccnc2c1 + ClCl = CC(C)c1cc(Cl)c2cccnc2c1 + Cl: chlorination of the aromatic ring; -29.5; -29.0; 21.2
- CC(C)c1ccc2cccnc2c1 + O[N+](=O)[O-] = CC(C)c1ccc2ccc([N+](=O)[O-])nc2c1 + O: nitration of the aromatic ring with nitric acid; -29.4; -28.1; 20.6
- CC(C)c1ccc2cccnc2c1 + ClCl = CC(C)(Cl)c1ccc2cccnc2c1 + Cl: chlorination of a saturated carbon; -31.4; -30.1; 22.1
- CC(C)c1ccc2cccnc2c1 + O[N+](=O)[O-] = CC(C)c1cc([N+](=O)[O-])c2cccnc2c1 + O: nitration of the aromatic ring with nitric acid; -27.4; -26.0; 19.1
- CC(C)c1ccc2cccnc2c1 + C = CC + CCc1ccc2cccnc2c1: exchange of groups with methane; 3.9; 2.7; -2.0
- CC(C)c1ccc2cccnc2c1 + ClCl = CC(C)c1ccc2cccnc2c1Cl + Cl: chlorination of the aromatic ring; -26.7; -26.1; 19.1
- CC(C)c1ccc2cccnc2c1 + C = CCC + Cc1ccc2cccnc2c1: exchange of groups with methane; 3.8; 1.6; -1.1
- CC(C)c1ccc2cccnc2c1 + ClCl = CC(CCl)c1ccc2cccnc2c1 + Cl: chlorination of a saturated carbon; -28.5; -28.0; 20.5
- CS(=O)(=O)c1cccc(F)c1 + O[N+](=O)[O-] = CS(=O)(=O)c1cc(F)ccc1[N+](=O)[O-] + O: nitration of the aromatic ring with nitric acid; -22.0; -20.3; 14.9
- CS(=O)(=O)c1cccc(F)c1 + ClCl = O=S(=O)(CCl)c1cccc(F)c1 + Cl: chlorination of a saturated carbon; -22.9; -22.3; 16.3
- CS(=O)(=O)c1cccc(F)c1 + O[N+](=O)[O-] = CS(=O)(=O)c1ccc([N+](=O)[O-])c(F)c1 + O: nitration of the aromatic ring with nitric acid; -21.1; -19.8; 14.5
- CS(=O)(=O)c1cccc(F)c1 + ClCl = CS(=O)(=O)c1ccc(Cl)c(F)c1 + Cl: chlorination of the aromatic ring; -26.2; -25.7; 18.8
- CS(=O)(=O)c1cccc(F)c1 + ClCl = CS(=O)(=O)c1cc(F)cc(Cl)c1 + Cl: chlorination of the aromatic ring; -27.7; -27.1; 19.9
- Cc1ccc(CC(CN)CO)cc1 = C=C(CN)Cc1ccc(C)cc1 + O: loss of water; 9.2; -2.8; 2.1
- Cc1ccc(CC(CN)CO)cc1 + C = CN + Cc1ccc(CC(C)CO)cc1: exchange of groups with methane; 6.9; 3.9; -2.9
- Cc1ccc(CC(CN)CO)cc1 + O[N+](=O)[O-] = Cc1ccc(CC(CN)CO)c([N+](=O)[O-])c1 + O: nitration of the aromatic ring with nitric acid; -28.2; -26.7; 19.6
- Cc1ccc(CC(CN)CO)cc1 + ClCl = Cc1ccc(CC(CN)CO)cc1Cl + Cl: chlorination of the aromatic ring; -30.4; -29.5; 21.6
- Cc1ccc(CC(CN)CO)cc1 + C = CCc1ccc(C)cc1 + NCCCO: exchange of groups with methane; 4.7; 1.7; -1.3
- Cc1ccc(CC(CN)CO)cc1 + ClCl = Cc1ccc(CC(CN)CO)c(Cl)c1 + Cl: chlorination of the aromatic ring; -30.0; -29.2; 21.4
- Cc1ccc(CC(CN)CO)cc1 = Cc1ccc(CC(C=O)CN)cc1 + [H][H]: loss of hydrogen from the alcohol; 18.8; 9.4; -6.9
- Cc1ccc(CC(CN)CO)cc1 + ClCl = Cc1ccc(CC(CN)C(O)Cl)cc1 + Cl: chlorination of a saturated carbon; -33.6; -32.7; 24.0
- OCCC(=S)OC(F)(F)F + C = CCC(=S)OC(F)(F)F + CO: exchange of groups with methane; 5.2; 2.7; -2.0
- OCCC(=S)OC(F)(F)F = C=CC(=S)OC(F)(F)F + O: loss of water; 6.7; -4.5; 3.3
- OCCC(=S)OC(F)(F)F + C = CC(=S)OC(F)(F)F + CCO: exchange of groups with methane; 2.0; -0.7; 0.5
- OCCC(=S)OC(F)(F)F + ClCl = OCC(Cl)C(=S)OC(F)(F)F + Cl: chlorination of a saturated carbon; -27.4; -26.5; 19.4
- OCCC(=S)OC(F)(F)F = O=CCC(=S)OC(F)(F)F + [H][H]: loss of hydrogen from the alcohol; 19.5; 10.6; -7.8
- OCCC(=S)OC(F)(F)F + ClCl = OC(Cl)CC(=S)OC(F)(F)F + Cl: chlorination of a saturated carbon; -32.6; -32.1; 23.5
- CC(C)C(O)=CC(=O)Cc1ccc(F)cc1 + [H][H] = CC(C)C(O)CC(=O)Cc1ccc(F)cc1: hydrogenation of the C=C bond; -13.2; -4.8; 3.5
- CC(C)C(O)=CC(=O)Cc1ccc(F)cc1 + BrBr = CC(C)C(O)(Br)C(Br)C(=O)Cc1ccc(F)cc1: addition of bromine to the C=C bond; -15.5; -3.4; 2.5
- CC(C)C(O)=CC(=O)Cc1ccc(F)cc1 + O = CC(C)C(O)C(O)C(=O)Cc1ccc(F)cc1: addition of water to the C=C bond; 4.9; 16.0; -11.7
- CC(C)C(O)=CC(=O)Cc1ccc(F)cc1 + C = CC + CCC(O)=CC(=O)Cc1ccc(F)cc1: exchange of groups with methane; 4.1; 3.0; -2.2
- CC(C)C(O)=CC(=O)Cc1ccc(F)cc1 + Cl = CC(C)C(O)C(Cl)C(=O)Cc1ccc(F)cc1: addition of hydrogen chloride to the C=C bond; 5.0; 16.0; -11.7
- CC(C)C(O)=CC(=O)Cc1ccc(F)cc1 + Cl = CC(C)C(O)(Cl)CC(=O)Cc1ccc(F)cc1: addition of hydrogen chloride to the C=C bond; -4.5; 6.6; -4.9
- CC(C)C(O)=CC(=O)Cc1ccc(F)cc1 + C = CC(C)C + O=C(C=CO)Cc1ccc(F)cc1: exchange of groups with methane; 9.2; 7.3; -5.4
- CC(C)C(O)=CC(=O)Cc1ccc(F)cc1 + ClCl = CC(C)C(O)=CC(=O)C(Cl)c1ccc(F)cc1 + Cl: chlorination of a saturated carbon; -26.8; -25.9; 19.0
- CS(=O)(=O)c1cccc(Cc2ccccc2)n1 + ClCl = CS(=O)(=O)c1cccc(C(Cl)c2ccccc2)n1 + Cl: chlorination of a saturated carbon; -27.2; -26.5; 19.4
- CS(=O)(=O)c1cccc(Cc2ccccc2)n1 + O[N+](=O)[O-] = CS(=O)(=O)c1cccc(Cc2cccc([N+](=O)[O-])c2)n1 + O: nitration of the aromatic ring with nitric acid; -31.0; -29.0; 21.3
- CS(=O)(=O)c1cccc(Cc2ccccc2)n1 + O[N+](=O)[O-] = CS(=O)(=O)c1cc([N+](=O)[O-])cc(Cc2ccccc2)n1 + O: nitration of the aromatic ring with nitric acid; -26.2; -24.6; 18.0
- CS(=O)(=O)c1cccc(Cc2ccccc2)n1 + ClCl = CS(=O)(=O)c1cccc(Cc2ccccc2Cl)n1 + Cl: chlorination of the aromatic ring; -30.3; -29.3; 21.5
- CS(=O)(=O)c1cccc(Cc2ccccc2)n1 + C = Cc1cccc(S(C)(=O)=O)n1 + Cc1ccccc1: exchange of groups with methane; 2.8; -1.3; 1.0
- CS(=O)(=O)c1cccc(Cc2ccccc2)n1 + ClCl = CS(=O)(=O)c1nc(Cc2ccccc2)ccc1Cl + Cl: chlorination of the aromatic ring; -23.6; -22.8; 16.7
- CS(=O)(=O)c1cccc(Cc2ccccc2)n1 + ClCl = O=S(=O)(CCl)c1cccc(Cc2ccccc2)n1 + Cl: chlorination of a saturated carbon; -23.6; -22.7; 16.6
- CSCC(=O)Nc1cccc([N+](=O)[O-])c1 + C = CC(=O)Nc1cccc([N+](=O)[O-])c1 + CSC: exchange of groups with methane; 4.9; 1.9; -1.4
- CSCC(=O)Nc1cccc([N+](=O)[O-])c1 + O[N+](=O)[O-] = CSCC(=O)Nc1cc([N+](=O)[O-])cc([N+](=O)[O-])c1 + O: nitration of the aromatic ring with nitric acid; -26.9; -25.4; 18.6
- CSCC(=O)Nc1cccc([N+](=O)[O-])c1 + O[N+](=O)[O-] = CSCC(=O)Nc1ccc([N+](=O)[O-])c([N+](=O)[O-])c1 + O: nitration of the aromatic ring with nitric acid; -19.4; -17.8; 13.0
- CSCC(=O)Nc1cccc([N+](=O)[O-])c1 + 3 [H][H] = CSCC(=O)Nc1cccc(N)c1 + 2 O: reduction of the nitro group with hydrogen; -110.1; -106.9; 78.4
- CSCC(=O)Nc1cccc([N+](=O)[O-])c1 + ClCl = O=C(CSCCl)Nc1cccc([N+](=O)[O-])c1 + Cl: chlorination of a saturated carbon; -25.3; -24.3; 17.8
- CSCC(=O)Nc1cccc([N+](=O)[O-])c1 + ClCl = CSCC(=O)Nc1cc(Cl)cc([N+](=O)[O-])c1 + Cl: chlorination of the aromatic ring; -27.8; -27.2; 19.9
- CSCC(=O)Nc1cccc([N+](=O)[O-])c1 + OO = CS(=O)CC(=O)Nc1cccc([N+](=O)[O-])c1 + O: oxidation of the sulfur atom with hydrogen peroxide; -53.9; -51.8; 38.0
- CSCC(=O)Nc1cccc([N+](=O)[O-])c1 + C = CCSC + O=CNc1cccc([N+](=O)[O-])c1: exchange of groups with methane; 10.8; 8.1; -5.9
- NC(=O)C(O)C=CC(F)(F)F + ClCl = NC(=O)C(O)(Cl)C=CC(F)(F)F + Cl: chlorination of a saturated carbon; -31.4; -30.2; 22.2
- NC(=O)C(O)C=CC(F)(F)F + Cl = NC(=O)C(O)C(Cl)CC(F)(F)F: addition of hydrogen chloride to the C=C bond; -16.9; -5.3; 3.9
- NC(=O)C(O)C=CC(F)(F)F + Br = NC(=O)C(O)C(Br)CC(F)(F)F: addition of hydrogen bromide to the C=C bond; -19.3; -7.5; 5.5
- NC(=O)C(O)C=CC(F)(F)F + Cl = NC(=O)C(O)CC(Cl)C(F)(F)F: addition of hydrogen chloride to the C=C bond; -15.1; -3.9; 2.9
- NC(=O)C(O)C=CC(F)(F)F + O = NC(=O)C(O)C(O)CC(F)(F)F: addition of water to the C=C bond; -17.2; -4.8; 3.5
- NC(=O)C(O)C=CC(F)(F)F + C=CC=C = NC(=O)C(O)C1CC=CCC1C(F)(F)F: Diels-Alder reaction with 1,3-butadiene; -41.9; -25.5; 18.7
- NC(=O)C(O)C=CC(F)(F)F + Br = NC(=O)C(O)CC(Br)C(F)(F)F: addition of hydrogen bromide to the C=C bond; -15.7; -3.8; 2.8
- NC(=O)C(O)C=CC(F)(F)F + O = NC(=O)C(O)CC(O)C(F)(F)F: addition of water to the C=C bond; -14.0; -1.7; 1.3
- O=[N+]([O-])c1nc(F)cs1 + 3 [H][H] = Nc1nc(F)cs1 + 2 O: reduction of the nitro group with hydrogen; -120.6; -117.3; 86.0
- O=[N+]([O-])c1nc(F)cs1 + ClCl = O=[N+]([O-])c1nc(F)c(Cl)s1 + Cl: chlorination of the aromatic ring; -22.3; -21.9; 16.1
- O=[N+]([O-])c1nc(F)cs1 + O[N+](=O)[O-] = O=[N+]([O-])c1nc(F)c([N+](=O)[O-])s1 + O: nitration of the aromatic ring with nitric acid; -17.7; -16.6; 12.1
- OC(O)Cc1ccc(Cl)cc1 + C = CC(O)O + Cc1ccc(Cl)cc1: exchange of groups with methane; 3.2; 0.2; -0.2
- OC(O)Cc1ccc(Cl)cc1 = O=C(O)Cc1ccc(Cl)cc1 + [H][H]: loss of hydrogen from the alcohol; 4.0; -4.9; 3.6
- OC(O)Cc1ccc(Cl)cc1 + ClCl = OC(O)Cc1ccc(Cl)c(Cl)c1 + Cl: chlorination of the aromatic ring; -27.2; -26.5; 19.4
- OC(O)Cc1ccc(Cl)cc1 + O[N+](=O)[O-] = O=[N+]([O-])c1cc(CC(O)O)ccc1Cl + O: nitration of the aromatic ring with nitric acid; -23.3; -21.8; 16.0
- OC(O)Cc1ccc(Cl)cc1 + ClCl = OC(O)(Cl)Cc1ccc(Cl)cc1 + Cl: chlorination of a saturated carbon; -34.0; -33.2; 24.3
- OC(O)Cc1ccc(Cl)cc1 + ClCl = OC(O)C(Cl)c1ccc(Cl)cc1 + Cl: chlorination of a saturated carbon; -27.6; -26.9; 19.7
- OC(O)Cc1ccc(Cl)cc1 = OC=Cc1ccc(Cl)cc1 + O: loss of water; 14.2; 3.0; -2.2
- OC(O)Cc1ccc(Cl)cc1 + ClCl = OC(O)Cc1ccc(Cl)cc1Cl + Cl: chlorination of the aromatic ring; -28.1; -27.8; 20.3
- S=C=NCc1ccc(Cl)cc1 + ClCl = S=C=NCc1ccc(Cl)c(Cl)c1 + Cl: chlorination of the aromatic ring; -26.9; -26.2; 19.2
- S=C=NCc1ccc(Cl)cc1 + O[N+](=O)[O-] = O=[N+]([O-])c1cc(CN=C=S)ccc1Cl + O: nitration of the aromatic ring with nitric acid; -22.5; -20.9; 15.3
- S=C=NCc1ccc(Cl)cc1 + ClCl = S=C=NC(Cl)c1ccc(Cl)cc1 + Cl: chlorination of a saturated carbon; -27.5; -26.6; 19.5
- S=C=NCc1ccc(Cl)cc1 + O[N+](=O)[O-] = O=[N+]([O-])c1cc(Cl)ccc1CN=C=S + O: nitration of the aromatic ring with nitric acid; -26.7; -24.7; 18.1
- S=C=NCc1ccc(Cl)cc1 + C = CN=C=S + Cc1ccc(Cl)cc1: exchange of groups with methane; 2.6; -0.7; 0.5
- S=C=NCc1ccc(Cl)cc1 + ClCl = S=C=NCc1ccc(Cl)cc1Cl + Cl: chlorination of the aromatic ring; -29.1; -28.4; 20.8